Computed conformers (gas phase, atoms numbered as in the SMILES, hydrogens last, machine-learned potential, ±0.1 kcal/mol):

**O/N=C/COc1nnno1**

conformer: shape | ΔE (kcal/mol)
- 1: H11-O1-N2-C3 180°; N2-C3-C4-O5 -112°; C3-C4-O5-C6 -76°; C4-O5-C6-N7 1° | 0.00
- 2: H11-O1-N2-C3 -179°; N2-C3-C4-O5 -119°; C3-C4-O5-C6 -177°; C4-O5-C6-N7 0° | 0.35
- 3: H11-O1-N2-C3 177°; N2-C3-C4-O5 126°; C3-C4-O5-C6 -83°; C4-O5-C6-N7 -4° | 1.17
- 4: H11-O1-N2-C3 -179°; N2-C3-C4-O5 2°; C3-C4-O5-C6 -77°; C4-O5-C6-N7 -10° | 1.47

**O/N=C\COc1nnno1**

- 1: H11-O1-N2-C3 -180°; N2-C3-C4-O5 180°; C3-C4-O5-C6 -179°; C4-O5-C6-N7 0° | 0.00
- 2: H11-O1-N2-C3 -180°; N2-C3-C4-O5 -171°; C3-C4-O5-C6 -76°; C4-O5-C6-N7 1° | 0.36
- 3: H11-O1-N2-C3 -179°; N2-C3-C4-O5 -92°; C3-C4-O5-C6 -73°; C4-O5-C6-N7 0° | 1.34
- 4: H11-O1-N2-C3 178°; N2-C3-C4-O5 92°; C3-C4-O5-C6 -176°; C4-O5-C6-N7 0° | 2.00

**O/N=C/COc1nnon1**

- 1: H11-O1-N2-C3 -179°; N2-C3-C4-O5 -120°; C3-C4-O5-C6 -177°; C4-O5-C6-N7 -180° | 0.00
- 2: H11-O1-N2-C3 -179°; N2-C3-C4-O5 -114°; C3-C4-O5-C6 -76°; C4-O5-C6-N7 -179° | 0.13
- 3: H11-O1-N2-C3 178°; N2-C3-C4-O5 129°; C3-C4-O5-C6 -79°; C4-O5-C6-N7 175° | 0.71
- 4: H11-O1-N2-C3 -179°; N2-C3-C4-O5 -113°; C3-C4-O5-C6 -77°; C4-O5-C6-N7 0° | 1.58
- 5: H11-O1-N2-C3 -179°; N2-C3-C4-O5 -122°; C3-C4-O5-C6 -178°; C4-O5-C6-N7 -1° | 1.64

**O/N=C/CS[C@]1(F)C[C@@H]1F**

- 1: H11-O1-N2-C3 -179°; N2-C3-C4-S5 114°; C3-C4-S5-C6 -64°; C4-S5-C6-F7 -65° | 0.00
- 2: H11-O1-N2-C3 -180°; N2-C3-C4-S5 -116°; C3-C4-S5-C6 58°; C4-S5-C6-F7 -83° | 0.05
- 3: H11-O1-N2-C3 180°; N2-C3-C4-S5 118°; C3-C4-S5-C6 79°; C4-S5-C6-F7 -76° | 0.75
- 4: H11-O1-N2-C3 -180°; N2-C3-C4-S5 117°; C3-C4-S5-C6 -58°; C4-S5-C6-F7 87° | 0.86
- 5: H11-O1-N2-C3 -180°; N2-C3-C4-S5 -114°; C3-C4-S5-C6 -159°; C4-S5-C6-F7 -76° | 1.31

**O/N=C\CS[C@]1(F)C[C@H]1F**

- 1: H11-O1-N2-C3 -175°; N2-C3-C4-S5 104°; C3-C4-S5-C6 -73°; C4-S5-C6-F7 -68° | 0.00
- 2: H11-O1-N2-C3 -179°; N2-C3-C4-S5 -84°; C3-C4-S5-C6 -61°; C4-S5-C6-F7 -63° | 0.72
- 3: H11-O1-N2-C3 -178°; N2-C3-C4-S5 -112°; C3-C4-S5-C6 75°; C4-S5-C6-F7 74° | 0.81
- 4: H11-O1-N2-C3 -180°; N2-C3-C4-S5 109°; C3-C4-S5-C6 79°; C4-S5-C6-F7 -70° | 1.18
- 5: H11-O1-N2-C3 179°; N2-C3-C4-S5 94°; C3-C4-S5-C6 179°; C4-S5-C6-F7 -69° | 1.61

**O/N=C\CS[C@]1(F)C[C@@H]1F**

- 1: H11-O1-N2-C3 -178°; N2-C3-C4-S5 -112°; C3-C4-S5-C6 65°; C4-S5-C6-F7 -82° | 0.00
- 2: H11-O1-N2-C3 -178°; N2-C3-C4-S5 -112°; C3-C4-S5-C6 75°; C4-S5-C6-F7 72° | 0.58
- 3: H11-O1-N2-C3 -179°; N2-C3-C4-S5 115°; C3-C4-S5-C6 76°; C4-S5-C6-F7 -76° | 0.69
- 4: H11-O1-N2-C3 179°; N2-C3-C4-S5 -121°; C3-C4-S5-C6 -88°; C4-S5-C6-F7 -67° | 1.11
- 5: H11-O1-N2-C3 180°; N2-C3-C4-S5 -102°; C3-C4-S5-C6 -164°; C4-S5-C6-F7 -76° | 1.29